Distorted molecules: calculated positions (Å), relaxed positions (Å), forces (eV/Å, ±0.009) and work on the way back, half of force times distance (eV); atoms in the order of the SMILES, hydrogens last

**C#CC/C(=C/C#CC)C1CC1**

{"atoms": ["C", "C", "C", "C", "C", "C", "C", "C", "C", "C", "C", "H", "H", "H", "H", "H", "H", "H", "H", "H", "H", "H", "H"],
 "positions": [[-3.698, -0.672, 2.209], [-2.619, -1.107, 1.953], [-1.213, -1.624, 1.722], [-0.489, -0.777, 0.796], [-0.926, 0.399, 0.112], [-0.383, 1.205, -0.817], [0.196, 2.042, -1.654], [0.823, 2.928, -2.582], [0.963, -1.252, 0.489], [1.67, -1.235, -0.786], [2.184, -0.439, 0.338], [-4.764, -0.378, 2.403], [-1.241, -2.586, 1.369], [-0.591, -1.565, 2.684], [-2.088, 0.615, 0.351], [1.804, 2.657, -2.701], [0.165, 2.914, -3.487], [0.696, 3.848, -2.127], [1.133, -2.123, 1.167], [2.219, -2.093, -1.097], [1.094, -0.799, -1.616], [3.106, -0.68, 0.895], [2.006, 0.689, 0.247]],
 "relaxed_positions": [[-3.727, -0.728, 2.187], [-2.599, -1.095, 1.977], [-1.235, -1.545, 1.725], [-0.433, -0.719, 0.741], [-0.976, 0.359, 0.15], [-0.338, 1.22, -0.788], [0.147, 1.99, -1.586], [0.773, 2.896, -2.543], [0.938, -1.254, 0.552], [1.651, -1.238, -0.781], [2.145, -0.371, 0.334], [-4.721, -0.408, 2.374], [-1.263, -2.578, 1.365], [-0.69, -1.576, 2.673], [-1.998, 0.61, 0.403], [1.804, 2.601, -2.733], [0.239, 2.887, -3.492], [0.775, 3.917, -2.165], [1.134, -2.134, 1.152], [2.22, -2.118, -1.04], [1.141, -0.75, -1.597], [3.054, -0.653, 0.841], [1.961, 0.689, 0.252]],
 "forces": [[-3.386, 0.828, 0.553], [2.726, -1.239, 0.004], [-1.305, 3.215, 2.673], [2.968, 3.817, -4.54], [-4.576, -3.938, 4.266], [4.921, 6.002, -6.2], [-3.808, -6.017, 5.653], [-3.266, -0.71, -0.93], [-2.194, -1.917, 3.503], [-0.446, -0.388, -2.065], [0.518, 3.738, 0.295], [1.983, -0.404, -0.341], [-0.035, -2.482, -0.653], [-1.151, -0.448, -0.95], [2.637, -0.262, -0.511], [2.32, -0.366, -0.808], [1.129, 0.119, 0.272], [0.31, 2.314, 0.446], [0.108, 0.415, -0.882], [0.208, -0.599, 0.008], [0.678, 0.262, 0.543], [-0.697, -0.163, -0.537], [0.358, -1.773, 0.203]],
 "work": [[0.02], [0.02], [0.145], [0.319], [0.274], [0.066], [0.442], [0.075], [0.14], [0.0], [0.116], [0.054], [-0.008], [0.065], [0.106], [0.023], [0.039], [0.084], [0.004], [0.008], [0.028], [0.03], [-0.008]]}

Sum of the work: 2.041 eV. Energy above the relaxed shape: 2.121 eV

**CC/C(C)=C\C(N)=O**

{"atoms": ["C", "C", "C", "C", "C", "C", "N", "O", "H", "H", "H", "H", "H", "H", "H", "H", "H", "H", "H"],
 "positions": [[-1.48, -1.433, -0.779], [-1.338, 0.023, -0.517], [0.053, 0.375, -0.585], [0.523, 0.664, -2.025], [1.034, 0.388, 0.528], [0.603, 0.251, 1.795], [1.564, 0.478, 2.707], [-0.444, -0.619, 2.207], [-1.099, -1.866, -1.746], [-2.518, -1.783, -0.718], [-1.038, -2.012, 0.209], [-1.915, 0.46, -1.285], [-1.748, 0.317, 0.308], [0.345, -0.052, -2.606], [1.709, 0.883, -1.968], [0.146, 1.601, -2.339], [1.944, 0.689, 0.216], [2.324, 1.084, 2.468], [1.4, 0.491, 3.625]],
 "relaxed_positions": [[-1.538, -1.496, -0.66], [-1.342, 0.012, -0.491], [0.109, 0.386, -0.596], [0.59, 0.703, -1.98], [0.966, 0.426, 0.437], [0.624, 0.124, 1.845], [1.599, 0.474, 2.739], [-0.405, -0.419, 2.213], [-1.108, -1.849, -1.598], [-2.598, -1.744, -0.661], [-1.062, -2.022, 0.164], [-1.887, 0.54, -1.277], [-1.743, 0.313, 0.472], [0.339, -0.113, -2.66], [1.665, 0.867, -2.014], [0.085, 1.594, -2.356], [1.997, 0.702, 0.243], [2.338, 1.096, 2.471], [1.368, 0.402, 3.713]],
 "forces": [[0.304, -3.989, 2.678], [1.08, -1.505, -3.956], [4.607, 0.659, 1.328], [5.264, 5.649, 6.868], [-6.457, 0.384, -7.677], [-4.1, -6.936, 5.867], [1.281, 1.222, -2.699], [4.171, 4.955, -2.096], [0.093, 0.783, 1.067], [-0.068, 0.486, -0.21], [-0.525, 1.211, -2.716], [-0.256, 1.175, -1.203], [-2.361, 1.072, 5.194], [-1.566, -5.722, -4.882], [-2.511, -0.781, -0.376], [-0.837, 0.766, -0.496], [3.051, 0.869, -0.362], [0.119, 0.134, -0.374], [-1.291, -0.429, 4.042]],
 "work": [[0.276], [-0.045], [0.125], [0.441], [0.576], [0.544], [-0.023], [0.571], [0.085], [0.006], [0.061], [0.039], [0.418], [0.311], [0.07], [0.027], [0.082], [0.001], [0.218]]}

Sum of the work: 3.782 eV. Energy above the relaxed shape: 3.912 eV

**C#CCC(=O)O[C@@H](C)C[N+](=O)[O-]**

{"atoms": ["C", "C", "C", "C", "O", "O", "C", "C", "C", "N", "O", "O", "H", "H", "H", "H", "H", "H", "H", "H", "H"],
 "positions": [[-2.405, 3.048, -1.143], [-2.357, 1.796, -1.155], [-2.15, 0.324, -1.174], [-0.743, -0.063, -1.262], [-0.197, -0.762, -2.04], [-0.095, 0.384, -0.12], [1.286, -0.164, 0.065], [1.862, 0.705, 1.216], [1.316, -1.637, 0.33], [0.323, -1.987, 1.587], [-0.743, -2.272, 1.273], [0.941, -1.866, 2.647], [-2.461, 4.097, -1.04], [-2.617, -0.086, -0.344], [-2.592, -0.127, -2.208], [1.805, -0.054, -0.876], [2.906, 0.433, 1.32], [1.274, 0.572, 2.056], [1.776, 1.759, 0.819], [2.226, -2.0, 0.633], [0.948, -2.133, -0.458]],
 "relaxed_positions": [[-2.416, 2.984, -1.134], [-2.313, 1.786, -1.174], [-2.18, 0.334, -1.243], [-0.736, -0.114, -1.228], [-0.206, -0.759, -2.094], [-0.122, 0.286, -0.102], [1.237, -0.141, 0.065], [1.828, 0.732, 1.146], [1.281, -1.635, 0.373], [0.408, -1.945, 1.539], [-0.759, -2.217, 1.3], [0.903, -1.872, 2.654], [-2.51, 4.041, -1.095], [-2.675, -0.125, -0.386], [-2.632, -0.051, -2.154], [1.764, -0.01, -0.881], [2.871, 0.464, 1.313], [1.288, 0.614, 2.083], [1.777, 1.773, 0.839], [2.289, -1.932, 0.644], [0.9, -2.211, -0.463]],
 "forces": [[0.155, -4.627, 0.052], [0.208, 3.555, -0.01], [-1.641, 1.133, -4.877], [1.648, 0.497, 3.247], [0.253, -0.772, -1.647], [0.824, -1.089, -0.559], [-0.673, 1.33, 0.935], [0.42, 0.868, -3.92], [-2.423, 1.707, 3.226], [7.964, 2.236, -2.13], [-5.238, -1.423, 0.355], [-1.753, -0.479, 0.525], [-0.071, 0.3, -0.066], [-0.752, -1.07, 1.449], [0.534, 1.045, 2.562], [0.263, 0.412, -0.19], [0.048, 0.089, 0.462], [-0.788, -0.178, 1.804], [0.242, -1.026, 0.805], [2.228, -0.513, 0.686], [-1.446, -1.993, -2.71]],
 "work": [[0.147], [-0.013], [0.199], [0.048], [0.042], [0.037], [0.032], [0.142], [0.113], [0.437], [0.008], [0.037], [-0.005], [0.012], [0.098], [0.004], [-0.001], [0.015], [0.001], [0.057], [0.119]]}

Sum of the work: 1.529 eV. Energy above the relaxed shape: 1.567 eV

**O=Cc1cccc(/C=C\C(F)(F)F)c1**

{"atoms": ["O", "C", "C", "C", "C", "C", "C", "C", "C", "C", "F", "F", "F", "C", "H", "H", "H", "H", "H", "H", "H"],
 "positions": [[4.073, 1.059, 0.337], [3.643, 0.072, 0.791], [1.939, -0.219, 0.784], [1.661, -1.277, 1.051], [0.273, -1.701, 1.268], [-0.53, -0.698, 0.743], [-0.177, 0.516, 0.143], [-0.984, 1.399, -0.481], [-2.034, 1.351, -1.152], [-2.86, -0.029, -1.669], [-3.616, -0.47, -0.683], [-3.541, 0.216, -2.81], [-2.051, -1.002, -1.901], [1.27, 0.771, 0.235], [4.083, -0.585, 1.257], [2.238, -2.128, 1.85], [-0.262, -2.583, 1.699], [-1.69, -1.01, 0.718], [-0.718, 2.472, -0.348], [-2.648, 2.156, -1.597], [1.699, 1.643, -0.327]],
 "relaxed_positions": [[4.064, 1.084, 0.341], [3.553, 0.08, 0.781], [2.101, -0.199, 0.743], [1.614, -1.379, 1.296], [0.247, -1.637, 1.278], [-0.623, -0.729, 0.693], [-0.141, 0.453, 0.115], [-1.016, 1.461, -0.503], [-2.138, 1.305, -1.214], [-2.78, 0.019, -1.625], [-3.597, -0.472, -0.675], [-3.532, 0.215, -2.714], [-1.903, -0.943, -1.918], [1.225, 0.717, 0.168], [4.168, -0.707, 1.251], [2.301, -2.084, 1.748], [-0.141, -2.542, 1.721], [-1.684, -0.931, 0.702], [-0.683, 2.485, -0.373], [-2.662, 2.177, -1.578], [1.63, 1.632, -0.245]],
 "forces": [[1.375, 1.883, -1.059], [-8.799, 5.244, -3.531], [13.112, 18.582, -5.2], [-6.907, -25.765, 11.491], [-0.039, 2.364, -1.914], [-5.223, -2.235, -0.036], [6.246, -2.819, 2.286], [1.948, 5.183, 1.414], [-8.325, -3.027, -5.559], [2.07, 3.224, 1.215], [-1.672, 0.236, 0.148], [-0.093, -0.002, 1.145], [1.669, -1.592, -1.042], [-5.528, 3.187, -2.861], [5.097, -7.181, 4.781], [-0.109, 2.528, -2.837], [1.429, 0.665, -0.448], [2.514, 1.162, 0.18], [0.355, -0.727, 0.06], [1.036, -0.006, 0.663], [-0.155, -0.905, 1.105]],
 "work": [[0.015], [0.435], [1.354], [2.884], [0.067], [0.278], [0.169], [0.114], [0.675], [0.187], [-0.016], [0.055], [0.085], [0.134], [0.64], [0.197], [0.095], [0.052], [0.001], [-0.001], [0.056]]}

Sum of the work: 7.477 eV. Energy above the relaxed shape: 7.305 eV

**FC/C=C\[C@@H]1C[C@H]1c1ccc(Cl)cc1**

{"atoms": ["F", "C", "C", "C", "C", "C", "C", "C", "C", "C", "C", "Cl", "C", "C", "H", "H", "H", "H", "H", "H", "H", "H", "H", "H", "H", "H"],
 "positions": [[0.715, -3.27, 2.816], [-0.561, -2.805, 2.492], [-0.897, -3.195, 1.096], [-1.11, -2.35, 0.08], [-1.047, -0.882, 0.107], [-1.956, -0.092, -0.809], [-0.493, -0.168, -1.109], [0.388, 1.018, -0.917], [-0.001, 2.284, -1.348], [0.833, 3.386, -1.182], [2.069, 3.211, -0.577], [3.111, 4.576, -0.357], [2.482, 1.96, -0.139], [1.638, 0.871, -0.313], [-0.56, -1.728, 2.638], [-1.386, -3.352, 3.346], [-0.961, -4.259, 0.909], [-1.35, -2.779, -0.889], [-0.818, -0.409, 1.05], [-2.636, -0.65, -1.435], [-2.343, 0.84, -0.426], [-0.212, -0.822, -1.925], [-0.966, 2.414, -1.819], [0.531, 4.368, -1.517], [3.446, 1.846, 0.335], [1.949, -0.107, 0.033]],
 "relaxed_positions": [[0.715, -3.27, 2.816], [-0.561, -2.805, 2.492], [-0.897, -3.195, 1.096], [-1.11, -2.35, 0.08], [-1.047, -0.882, 0.107], [-1.956, -0.092, -0.809], [-0.493, -0.168, -1.109], [0.388, 1.018, -0.917], [-0.001, 2.284, -1.348], [0.833, 3.386, -1.182], [2.069, 3.211, -0.577], [3.111, 4.576, -0.357], [2.482, 1.96, -0.139], [1.638, 0.871, -0.313], [-0.56, -1.728, 2.638], [-1.249, -3.26, 3.204], [-0.961, -4.259, 0.909], [-1.35, -2.779, -0.889], [-0.818, -0.409, 1.05], [-2.636, -0.65, -1.435], [-2.343, 0.84, -0.426], [-0.212, -0.822, -1.925], [-0.966, 2.414, -1.819], [0.531, 4.368, -1.517], [3.446, 1.846, 0.335], [1.949, -0.107, 0.033]],
 "forces": [[-0.341, 0.051, -0.002], [-1.916, -1.545, 2.152], [-0.076, -0.119, 0.175], [0.004, 0.019, 0.018], [-0.012, -0.002, 0.005], [0.027, -0.001, 0.012], [0.006, 0.022, 0.006], [0.001, -0.012, 0.003], [0.03, 0.022, 0.005], [0.01, -0.017, 0.006], [-0.025, 0.003, -0.007], [0.007, 0.008, -0.002], [0.007, -0.014, 0.008], [-0.018, -0.016, -0.001], [-0.103, -0.072, 0.162], [2.417, 1.656, -2.531], [0.009, 0.004, -0.005], [0.016, 0.001, 0.025], [-0.001, 0.006, 0.0], [-0.013, -0.013, -0.01], [-0.005, 0.009, 0.004], [0.002, -0.007, -0.009], [-0.016, 0.0, -0.006], [-0.002, -0.002, 0.003], [-0.004, 0.004, -0.007], [0.001, 0.015, -0.003]],
 "work": [[0.0], [0.0], [0.0], [0.0], [0.0], [0.0], [0.0], [0.0], [0.0], [0.0], [0.0], [0.0], [0.0], [0.0], [0.0], [0.421], [0.0], [0.0], [0.0], [0.0], [0.0], [0.0], [0.0], [0.0], [0.0], [0.0]]}

Sum of the work: 0.421 eV. Energy above the relaxed shape: 0.519 eV